# Conformers (computed, gas phase, atoms numbered as in the SMILES, hydrogens last, ±0.4 kJ/mol)

## c1ccc(CS[C@]23CCCCC[C@H]2SCCCC3)cc1

conformer	shape	ΔE (kJ/mol)
1	C3-C4-C5-S6 124°; C4-C5-S6-C7 -66°; C5-S6-C7-C8 -45°	0.0
2	C3-C4-C5-S6 -59°; C4-C5-S6-C7 -76°; C5-S6-C7-C8 -57°	0.7
3	C3-C4-C5-S6 90°; C4-C5-S6-C7 170°; C5-S6-C7-C8 -72°	2.6
4	C3-C4-C5-S6 52°; C4-C5-S6-C7 67°; C5-S6-C7-C8 -76°	6.0
5	C3-C4-C5-S6 69°; C4-C5-S6-C7 75°; C5-S6-C7-C8 -75°	8.8

## CN[C@H]1[C@H](N)[C@@H](C(C)C)CO[C@H]1C

conformer	shape	ΔE (kJ/mol)
1	C1-N2-C3-C4 171°; C3-C4-N5-H20 42°; C4-C6-C7-C8 56°; N2 on C3 equatorial; N5 on C4 equatorial; C7 on C6 equatorial; C13 on C12 axial	0.0
2	C1-N2-C3-C4 170°; C3-C4-N5-H20 71°; C4-C6-C7-C8 61°; N2 on C3 equatorial; N5 on C4 equatorial; C7 on C6 equatorial; C13 on C12 axial	4.4
3	C1-N2-C3-C4 171°; C3-C4-N5-H20 162°; C4-C6-C7-C8 147°; N2 on C3 equatorial; N5 on C4 equatorial; C7 on C6 equatorial; C13 on C12 axial; hydrogen bond N5-H···N2 2.26 Å	9.2
4	C1-N2-C3-C4 160°; C3-C4-N5-H20 164°; C4-C6-C7-C8 73°; hydrogen bond N2-H···N5 2.20 Å	11.9
5	C1-N2-C3-C4 -36°; C3-C4-N5-H20 53°; C4-C6-C7-C8 62°; N2 on C3 equatorial; N5 on C4 equatorial; C7 on C6 equatorial; C13 on C12 axial	14.6

## CN[C@H]1[C@@H](N)[C@H](C(C)C)CO[C@H]1C

conformer	shape	ΔE (kJ/mol)
1	C1-N2-C3-C4 74°; C3-C4-N5-H20 -158°; C4-C6-C7-C8 45°; N2 on C3 equatorial; N5 on C4 axial; C7 on C6 axial; C13 on C12 axial	0.0
2	C1-N2-C3-C4 -59°; C3-C4-N5-H20 -56°; C4-C6-C7-C8 -59°; N2 on C3 axial; N5 on C4 equatorial; C7 on C6 equatorial; C13 on C12 equatorial	0.5
3	C1-N2-C3-C4 70°; C3-C4-N5-H20 83°; C4-C6-C7-C8 166°; N2 on C3 equatorial; N5 on C4 axial; C7 on C6 axial; C13 on C12 axial	4.1
4	C1-N2-C3-C4 170°; C3-C4-N5-H20 -42°; C4-C6-C7-C8 154°; N2 on C3 equatorial; N5 on C4 axial; C7 on C6 axial; C13 on C12 axial	5.8
5	C1-N2-C3-C4 60°; C3-C4-N5-H20 -62°; C4-C6-C7-C8 158°; N2 on C3 equatorial; N5 on C4 axial; C7 on C6 axial; C13 on C12 axial	9.2

## CN[C@H]1[C@@H](N)[C@@H](C(C)C)CO[C@H]1C

conformer	shape	ΔE (kJ/mol)
1	C1-N2-C3-C4 73°; C3-C4-N5-H20 -41°; C4-C6-C7-C8 -178°; N2 on C3 equatorial; N5 on C4 axial; C7 on C6 equatorial; C13 on C12 axial	0.0
2	C1-N2-C3-C4 71°; C3-C4-N5-H20 88°; C4-C6-C7-C8 -175°; N2 on C3 equatorial; N5 on C4 axial; C7 on C6 equatorial; C13 on C12 axial	7.9
3	C1-N2-C3-C4 72°; C3-C4-N5-H20 -39°; C4-C6-C7-C8 -48°; N2 on C3 equatorial; N5 on C4 axial; C7 on C6 equatorial; C13 on C12 axial; hydrogen bond N5-H···N2 2.27 Å	9.5
4	C1-N2-C3-C4 170°; C3-C4-N5-H20 -158°; C4-C6-C7-C8 -147°; N2 on C3 equatorial; N5 on C4 axial; C7 on C6 equatorial; C13 on C12 axial	10.3
5	C1-N2-C3-C4 66°; C3-C4-N5-H20 -168°; C4-C6-C7-C8 -56°; hydrogen bond N5-H···O11 2.28 Å	12.0